Geometry, computed (isolated molecules, Å, at the energy minimum):

36
C15H17N3S
H 1.53 0.57 -1.80
H -1.85 -3.89 -0.66
C 0.93 1.73 -0.10
C 2.91 3.54 -0.95
H 2.27 4.75 0.70
N -4.08 -4.01 1.38
C -0.63 -2.78 0.73
H 0.71 -0.94 -0.45
H -4.26 -4.98 1.23
C 1.14 2.94 0.59
C 2.70 2.35 -1.64
N -5.02 -3.24 1.97
C -3.18 -2.02 1.48
C -4.47 -2.03 2.03
H 0.25 -2.96 0.12
C -0.10 0.81 0.39
C -2.17 -0.94 1.29
C -0.10 -0.51 0.11
H -5.04 -1.22 2.46
H -1.77 -0.59 2.26
C -2.96 -3.31 1.07
H 5.39 3.39 -2.49
H 3.66 4.25 -1.26
H -2.61 -0.07 0.80
H 4.16 4.19 -3.50
H -0.33 -2.87 1.78
N -1.09 -1.42 0.44
H 5.29 3.02 -4.21
C -1.71 -3.80 0.42
H 0.54 3.17 1.45
C 4.72 3.27 -3.33
C 1.71 1.47 -1.22
C 2.12 3.82 0.16
H -0.87 1.24 1.02
H -1.42 -4.78 0.80
S 3.61 1.88 -3.08

Structure: CSc1cccc(/C=C/N2CCc3[nH]ncc3C2)c1